Calculated torsional energies (isolated molecules, the rest relaxed at each angle, atoms numbered as in the SMILES, hydrogens last, machine-learned potential, ±0.4 kJ/mol)

O=C1C=C([N+](=O)[O-])C(=O)O1:

C3-C4-N5-O6 angle (degrees)  torsional energy (kJ/mol)
0                            0.2
30                           0.0
60                           1.7
90                           3.7
120                          1.7
150                          0.0
180                          0.2
210                          0.0
240                          1.7
270                          3.7
300                          1.7
330                          0.0

C/[N+]([O-])=C/c1ccc([N+](=O)[O-])cc1:

N2-C4-C5-C6 angle (degrees)  torsional energy (kJ/mol)
0                            4.7
30                           4.4
60                           19.3
90                           28.2
120                          19.8
150                          5.0
180                          4.7
210                          5.0
240                          19.8
270                          28.2
300                          19.3
330                          4.4

CC(=O)NC1C=COC=C1:

C2-N4-C5-C6 angle (degrees)  torsional energy (kJ/mol)
0                            29.5
30                           17.0
60                           2.6
90                           0.0
120                          0.3
150                          0.0
180                          2.7
210                          0.0
240                          0.3
270                          0.0
300                          2.6
330                          17.0